**Bond strengths (calculated, isolated molecules, 298.15 K, some bonds left out, ±0.02 eV)**

**N#CCCC(N)(O)F**

bond: radicals formed; bond dissociation enthalpy (eV)
C-C: [CH2]C#N + [CH2]C(N)(O)F; 3.708
C-C: [CH2]CC#N + N[C](O)F; 4.051
C-H: N#C[CH]CC(N)(O)F + [H] (hydrogen atom); 4.057
C-N: N#CCC[C](O)F + [NH2] (amino radical); 4.155
C-H: N#CC[CH]C(N)(O)F + [H] (hydrogen atom); 4.421
C-O: N#CCC[C](N)F + [OH] (hydroxyl radical); 4.516
N-H: N#CCCC([NH])(O)F + [H] (hydrogen atom); 4.605
O-H: N#CCCC(N)([O])F + [H] (hydrogen atom); 4.671
C-C: [C]#N + [CH2]CC(N)(O)F; 5.219
C-F: N#CCC[C](N)O + [F] (fluorine atom); 5.229

**C=CCC(=NO)[N+](=O)[O-]**

C-N: C=CC[C]=NO + O=[N+][O-]; 2.616
N-O: C=CCC(=[N])[N+](=O)[O-] + [OH] (hydroxyl radical); 2.748
C-H: C=C[CH]C(=NO)[N+](=O)[O-] + [H] (hydrogen atom); 3.584
O-H: C=CCC(=N[O])[N+](=O)[O-] + [H] (hydrogen atom); 3.647
C-C: [CH]=C (vinyl radical) + [CH2]C(=NO)[N+](=O)[O-]; 3.767
C-C: [CH2]C=C (allyl radical) + O=[N+]([O-])[C]=NO; 3.892
C-H: C=[C]CC(=NO)[N+](=O)[O-] + [H] (hydrogen atom); 4.736
C-H: [CH]=CCC(=NO)[N+](=O)[O-] + [H] (hydrogen atom); 4.839

**Oc1cnc(S)cn1**

S-H: Oc1cnc([S])cn1 + [H] (hydrogen atom); 3.585
C-S: Oc1cn[c]cn1 + [SH] (sulfanyl radical); 3.701
O-H: [O]c1cnc(S)cn1 + [H] (hydrogen atom); 3.938
C-H: Oc1[c]nc(S)cn1 + [H] (hydrogen atom); 4.711
C-H: Oc1cnc(S)[c]n1 + [H] (hydrogen atom); 4.712
C-O: [OH] (hydroxyl radical) + Sc1cn[c]cn1; 4.947

**[SiH3]c1cc(S)on1**

S-H: [SiH3]c1cc([S])on1 + [H] (hydrogen atom); 3.408
Si-H: [SiH2]c1cc(S)on1 + [H] (hydrogen atom); 3.941
C-S: [SiH3]c1c[c]on1 + [SH] (sulfanyl radical); 4.012

**CSC(C)(O)C#N**

C-S: C[S] + C[C](O)C#N; 2.567
C-S: [CH3] (methyl radical) + CC(O)([S])C#N; 3.336
C-C: CS[C](O)C#N + [CH3] (methyl radical); 3.358
C-O: CS[C](C)C#N + [OH] (hydroxyl radical); 3.405
C-H: [CH2]SC(C)(O)C#N + [H] (hydrogen atom); 4.158
O-H: CSC(C)([O])C#N + [H] (hydrogen atom); 4.428
C-H: [CH2]C(O)(C#N)SC + [H] (hydrogen atom); 4.487
C-C: CS[C](C)O + [C]#N; 4.705

**N=COC(F)(F)F**

C-O: N=C[O] + F[C](F)F; 3.995
N-H: [N]=COC(F)(F)F + [H] (hydrogen atom); 4.334
C-H: N=[C]OC(F)(F)F + [H] (hydrogen atom); 4.398
C-O: [CH]=N + [O]C(F)(F)F; 4.456
C-F: N=CO[C](F)F + [F] (fluorine atom); 5.519

**O=CC=CC=CC(=O)O**

C-H: O=[C]C=CC=CC(=O)O + [H] (hydrogen atom); 3.931
C-C: [CH]=O (formyl radical) + [CH]=CC=CC(=O)O; 4.244
C-H: O=CC=[C]C=CC(=O)O + [H] (hydrogen atom); 4.329
C-H: O=CC=C[C]=CC(=O)O + [H] (hydrogen atom); 4.359
C-C: [CH]=CC=CC=O + O=[C]O; 4.562
C-O: O=[C]C=CC=CC=O + [OH] (hydroxyl radical); 4.734
O-H: [O]C(=O)C=CC=CC=O + [H] (hydrogen atom); 4.789
C-H: O=CC=CC=[C]C(=O)O + [H] (hydrogen atom); 4.927
C-H: O=C[C]=CC=CC(=O)O + [H] (hydrogen atom); 4.932
C-C: [CH]=CC=O + [CH]=CC(=O)O; 5.170

**C=CC1CC1CF**

C-H: C=C[C]1CC1CF + [H] (hydrogen atom); 4.126
C-H: C=CC1CC1[CH]F + [H] (hydrogen atom); 4.230
C-C: C=CC1[CH]C1 + [CH2]F; 4.327
C-H: C=CC1C[C]1CF + [H] (hydrogen atom); 4.634
C-H: C=[C]C1CC1CF + [H] (hydrogen atom); 4.639
C-F: [CH2]C1CC1C=C + [F] (fluorine atom); 4.719
C-H: C=CC1[CH]C1CF + [H] (hydrogen atom); 4.736
C-C: [CH]=C (vinyl radical) + FCC1[CH]C1; 4.771
C-H: [CH]=CC1CC1CF + [H] (hydrogen atom); 4.853